Relaxed molecules: computed positions (Å); atoms in the order of the SMILES, hydrogens last

atom x y z
C1 -0.684 -2.268 -1.797
O2 -0.742 -1.408 -0.682
C3 -0.885 -0.057 -1.072
C4 -0.874 0.798 0.173
C5 0.403 0.643 0.984
C6 0.370 1.467 2.258
N7 1.538 1.102 0.138
N8 2.469 0.304 0.057
N9 3.382 -0.359 -0.090
H10 -0.587 -3.282 -1.421
H11 -1.594 -2.194 -2.401
H12 0.177 -2.033 -2.431
H13 -1.823 0.078 -1.622
H14 -0.060 0.228 -1.735
H15 -1.721 0.528 0.805
H16 -0.990 1.846 -0.112
H17 0.541 -0.413 1.220
H18 -0.471 1.162 2.879
H19 0.265 2.524 2.019
H20 1.288 1.334 2.829

Bonds of each atom but hydrogen, with their lengths:
C1: O2 1.409, H10 1.086, H11 1.095, H12 1.095
O2: C1 1.409, C3 1.413
C3: O2 1.413, C4 1.510, H13 1.096, H14 1.096
C4: C3 1.510, C5 1.521, H15 1.091, H16 1.092
C5: C4 1.521, C6 1.518, N7 1.488, H17 1.091
C6: C5 1.518, H18 1.089, H19 1.089, H20 1.089
N7: C5 1.488, N8 1.229
N8: N7 1.229, N9 1.138
N9: N8 1.138

Double bonds: N7=N8, N8=N9

SMILES: COCC[C@H](C)N=[N+]=[N-]


atom x y z
C1 -1.657 2.752 0.330
O2 -0.916 2.341 1.461
C3 0.445 2.121 1.148
C4 0.643 0.925 0.273
C5 0.247 -0.404 0.516
C6 0.644 -1.100 -0.611
C7 0.544 -2.508 -1.023
C8 -0.127 -3.459 -0.074
O9 0.995 -2.855 -2.100
N10 1.229 -0.192 -1.426
N11 1.235 1.041 -0.918
H12 -1.262 3.688 -0.075
H13 -1.641 1.995 -0.458
H14 -2.680 2.904 0.660
H15 0.946 1.981 2.104
H16 0.879 2.993 0.648
H17 -0.261 -0.790 1.382
H18 0.382 -3.448 0.889
H19 -1.157 -3.144 0.095
H20 -0.109 -4.459 -0.494
H21 1.624 -0.386 -2.329

Bonds of each atom but hydrogen, with their lengths:
C1: O2 1.413, H12 1.094, H13 1.093, H14 1.086
O2: C1 1.413, C3 1.414
C3: O2 1.414, C4 1.495, H15 1.088, H16 1.095
C4: C3 1.495, C5 1.408, N11 1.335
C5: C4 1.408, C6 1.383, H17 1.076
C6: C5 1.383, C7 1.470, N10 1.353
C7: C6 1.470, C8 1.502, O9 1.218
C8: C7 1.502, H18 1.089, H19 1.090, H20 1.085
O9: C7 1.218
N10: C6 1.353, N11 1.334, H21 1.005
N11: C4 1.335, N10 1.334

Double bond: C7=O9
Aromatic bonds: C4:C5, C4:N11, C5:C6, C6:N10, N10:N11

SMILES: COCc1cc(C(C)=O)[nH]n1